Conformers (computed, gas phase, atoms numbered as in the SMILES, hydrogens last, ±0.4 kJ/mol)

C=C[C@H](OC(C)=O)C(=O)OC:

conformer	shape	energy above the lowest (kJ/mol)
1	C1-C2-C3-O4 3°; C2-C3-O4-C5 171°; C3-O4-C5-C6 175°; C2-C3-C8-O9 106°; C3-C8-O10-C11 179°	0.0
2	C1-C2-C3-O4 0°; C2-C3-O4-C5 170°; C3-O4-C5-C6 178°; C2-C3-C8-O9 -71°; C3-C8-O10-C11 179°	2.6
3	C1-C2-C3-O4 -132°; C2-C3-O4-C5 177°; C3-O4-C5-C6 178°; C2-C3-C8-O9 -85°; C3-C8-O10-C11 -180°	4.5
4	C1-C2-C3-O4 -107°; C2-C3-O4-C5 -71°; C3-O4-C5-C6 -176°; C2-C3-C8-O9 157°; C3-C8-O10-C11 -179°	9.2
5	C1-C2-C3-O4 -106°; C2-C3-O4-C5 -72°; C3-O4-C5-C6 -180°; C2-C3-C8-O9 -24°; C3-C8-O10-C11 -179°	9.4

CCOc1cnc(S(C)(=O)=O)c([C@H](C)CC(=O)O)c1C(N)=O:

conformer	shape	energy above the lowest (kJ/mol)
1	C1-C2-O3-C4 177°; C2-O3-C4-C5 4°; N6-C7-S8-C9 -22°; C7-C12-C13-C14 -161°; C12-C13-C15-C16 64°; hydrogen bond N21-H···O17 1.97 Å	0.0
2	C1-C2-O3-C4 -65°; C2-O3-C4-C5 -67°; N6-C7-S8-C9 3°; C7-C12-C13-C14 -129°; C12-C13-C15-C16 -51°	5.9
3	C1-C2-O3-C4 -174°; C2-O3-C4-C5 -94°; N6-C7-S8-C9 4°; C7-C12-C13-C14 -128°; C12-C13-C15-C16 -55°	7.4
4	C1-C2-O3-C4 -177°; C2-O3-C4-C5 -85°; N6-C7-S8-C9 -2°; C7-C12-C13-C14 -99°; C12-C13-C15-C16 -160°	11.5
5	C1-C2-O3-C4 175°; C2-O3-C4-C5 8°; N6-C7-S8-C9 106°; C7-C12-C13-C14 -98°; C12-C13-C15-C16 -144°	17.4